## Torsional energies (computed, gas phase, the rest relaxed at each angle, atoms numbered as in the SMILES, hydrogens last, machine-learned potential, ±0.1 kcal/mol)

### O=C[C@@H]1C[C@@H]1[SiH3]

| O1-C2-C3-C4 angle (degrees) | energy (kcal/mol) |
| --- | --- |
| 0 | 2.0 |
| 30 | 0.3 |
| 60 | 0.3 |
| 90 | 2.2 |
| 120 | 4.7 |
| 150 | 5.0 |
| 180 | 2.6 |
| 210 | 1.2 |
| 240 | 2.2 |
| 270 | 4.8 |
| 300 | 5.7 |
| 330 | 4.0 |

### FC(F)(F)OC1C=C1

| F1-C2-O5-C6 angle (degrees) | energy (kcal/mol) |
| --- | --- |
| 0 | 2.7 |
| 30 | 1.2 |
| 60 | 0.0 |
| 90 | 1.2 |
| 120 | 2.7 |
| 150 | 1.3 |
| 180 | 0.0 |
| 210 | 1.3 |
| 240 | 2.7 |
| 270 | 1.2 |
| 300 | 0.0 |
| 330 | 1.2 |

### C=C/C=C/C(C)C

| C1-C2-C3-C4 angle (degrees) | energy (kcal/mol) |
| --- | --- |
| 0 | 3.5 |
| 30 | 3.0 |
| 60 | 3.9 |
| 90 | 6.1 |
| 120 | 5.3 |
| 150 | 1.6 |
| 180 | 0.0 |
| 210 | 1.6 |
| 240 | 5.3 |
| 270 | 6.1 |
| 300 | 3.9 |
| 330 | 3.0 |

### C/C(=N/O)c1ccco1

| C1-C2-C5-C6 angle (degrees) | energy (kcal/mol) |
| --- | --- |
| 0 | 3.6 |
| 30 | 4.4 |
| 60 | 5.7 |
| 90 | 6.6 |
| 120 | 4.1 |
| 150 | 1.1 |
| 180 | 0.0 |
| 210 | 1.1 |
| 240 | 4.1 |
| 270 | 6.6 |
| 300 | 5.7 |
| 330 | 4.4 |

### [SiH3][C@@H]1CC[C@@H](CCl)C1

| C4-C5-C6-Cl7 angle (degrees) | energy (kcal/mol) |
| --- | --- |
| 0 | 5.2 |
| 30 | 2.6 |
| 60 | 0.0 |
| 90 | 2.0 |
| 120 | 5.4 |
| 150 | 2.6 |
| 180 | 0.1 |
| 210 | 2.0 |
| 240 | 4.3 |
| 270 | 1.7 |
| 300 | 0.0 |
| 330 | 2.8 |

### Cc1ccc(CO[SiH3])cc1

| C4-C5-C6-O7 angle (degrees) | energy (kcal/mol) |
| --- | --- |
| 0 | 0.0 |
| 30 | 0.1 |
| 60 | 0.3 |
| 90 | 0.3 |
| 120 | 0.3 |
| 150 | 0.1 |
| 180 | 0.0 |
| 210 | 0.1 |
| 240 | 0.3 |
| 270 | 0.3 |
| 300 | 0.3 |
| 330 | 0.1 |